Calculated positions (Å), a relaxed molecule. Atoms in the order of the SMILES, hydrogens last

Cl1: at (-3.432, -1.947, 4.216)
C2: at (-2.547, -1.210, 2.923)
C3: at (-2.513, 0.174, 2.818)
C4: at (-1.792, 0.757, 1.784)
C5: at (-1.113, -0.022, 0.843)
C6: at (-0.375, 0.602, -0.258)
C7: at (-0.764, 1.718, -0.955)
N8: at (0.170, 2.015, -1.919)
C9: at (1.186, 1.094, -1.865)
C10: at (2.350, 0.998, -2.627)
C11: at (3.222, -0.034, -2.329)
C12: at (2.948, -0.941, -1.291)
C13: at (1.792, -0.840, -0.539)
C14: at (0.880, 0.185, -0.829)
C15: at (-1.170, -1.413, 0.972)
C16: at (-1.879, -2.010, 2.006)
H17: at (-3.031, 0.782, 3.544)
H18: at (-1.738, 1.836, 1.718)
H19: at (-1.656, 2.311, -0.852)
H20: at (0.103, 2.770, -2.574)
H21: at (2.567, 1.703, -3.418)
H22: at (4.133, -0.140, -2.899)
H23: at (3.657, -1.727, -1.075)
H24: at (1.603, -1.535, 0.268)
H25: at (-0.674, -2.037, 0.240)
H26: at (-1.924, -3.085, 2.098)

Bonds of each atom but hydrogen, with their lengths:
Cl1: C2 1.732
C2: Cl1 1.732, C3 1.388, C16 1.388
C3: C2 1.388, C4 1.389, H17 1.079
C4: C3 1.389, C5 1.398, H18 1.082
C5: C4 1.398, C6 1.465, C15 1.398
C6: C5 1.465, C7 1.372, C14 1.440
C7: C6 1.372, N8 1.375, H19 1.076
N8: C7 1.375, C9 1.372, H20 1.002
C9: N8 1.372, C10 1.395, C14 1.412
C10: C9 1.395, C11 1.384, H21 1.082
C11: C10 1.384, C12 1.405, H22 1.080
C12: C11 1.405, C13 1.383, H23 1.080
C13: C12 1.383, C14 1.402, H24 1.082
C14: C6 1.440, C9 1.412, C13 1.402
C15: C5 1.398, C16 1.389, H25 1.082
C16: C2 1.388, C15 1.389, H26 1.080

Aromatic bonds: C2:C3, C2:C16, C3:C4, C4:C5, C5:C15, C6:C7, C6:C14, C7:N8, N8:C9, C9:C10, C9:C14, C10:C11, C11:C12, C12:C13, C13:C14, C15:C16

SMILES: Clc1ccc(-c2c[nH]c3ccccc23)cc1